# Computed electron affinities of radicals (gas phase, 298.15 K, machine-learned potential, ±0.5 kcal/mol)

radical	anion	electron affinity (kcal/mol)
CC([NH])(O)CF	CC([NH-])(O)CF	38.4
CC(N)([O])CF	CC(N)([O-])CF	55.2
CS(=O)[CH]OP(=O)(O)O	CS(=O)[CH-]OP(=O)(O)O	59.1
CS(=O)COP([O])(=O)O	CS(=O)COP(=O)([O-])O	106.3
[NH]Cc1cocc1Br	[NH-]Cc1cocc1Br	26.0
[NH]CCC(F)F	[NH-]CCC(F)F	25.8
COC([O])(CCF)OC	COC([O-])(CCF)OC	76.3
[CH2]C(=O)CN=CCCN	[CH2-]C(=O)CN=CCCN	52.2
CC(=O)[CH]N=CCCN	CC(=O)[CH-]N=CCCN	42.2
CC(=O)CN=CCC[NH]	CC(=O)CN=CCC[NH-]	31.3
NCOC(=O)[CH]C(=O)O	NCOC(=O)[CH-]C(=O)O	71.7
NCOC(=O)CC([O])=O	NCOC(=O)CC(=O)[O-]	91.8
C1CC2CSCCC2[N]1	C1CC2CSCCC2[N-]1	22.8